Computed forces (±0.009 eV/Å), one bond to hydrogen stretched or pressed. Atoms in the order of the SMILES, hydrogens last

| molecule | bond | relaxed length (Å) | length (Å) | force on H, away from its neighbour (eV/Å) | energy above the relaxed shape (eV) |
| --- | --- | --- | --- | --- | --- |
| CC(C)COS(=O)(=O)c1ccccc1 | C1–H15 | 1.089 | 1.307 | -3.966 | 0.530 |
| B(C[C@@H]1CO1)C1CC1 | C8–H18 | 1.079 | 1.403 | -4.735 | 1.042 |
| COC[C@@H](F)c1ccc(OC)cc1 | C12–H25 | 1.079 | 1.187 | -2.833 | 0.169 |
| C=CCC[C@@H](C(=O)O)c1ccc(C(F)(F)F)cc1 | C4–H25 | 1.093 | 1.006 | 3.603 | 0.143 |
| CC(=O)[C@@H]1C=CCC[C@H]1CC#N | C10–H24 | 1.090 | 1.199 | -2.660 | 0.161 |
| C#C/C=C\S[C@@H](C=C)CN | C8–H16 | 1.081 | 1.189 | -2.809 | 0.169 |
| CCCC(=S)CF | C3–H13 | 1.089 | 0.959 | 6.368 | 0.364 |